**Computed reaction energies (gas phase, 298.15 K, machine-learned potential, ±2 kJ/mol)**

reaction: type; heat of reaction (kJ/mol); ΔG (kJ/mol)
OC1CCC(S)C1 + ClCl -> OC1CC(S)CC1Cl + Cl: chlorination of a saturated carbon; -128; -127
CS(=O)(=O)OCCO + O -> CS(=O)(=O)O + OCCO: hydrolysis of the sulfonate or sulfate; 20; 11